Distorted molecules: computed forces (kJ/mol/nm, ±9) and positions (nm); atoms in the order of the SMILES, hydrogens last

C#C/C(C)=C/[N+](=O)[O-]

Energy above the relaxed shape: 14.5 kJ/mol

Forces:
C1 1743 999 466
C2 -1397 -915 -426
C3 -647 -1172 953
C4 -114 1541 896
C5 -423 1056 -1763
N6 -496 1113 -1546
O7 709 -401 1198
O8 -49 -365 274
H9 -297 -175 -80
H10 -143 -193 -103
H11 58 -113 174
H12 249 -880 -1271
H13 808 -495 1227

Positions:
C1 0.2454 0.1376 0.0601
C2 0.1428 0.0826 0.0351
C3 0.0213 0.0174 -0.0016
C4 -0.0570 0.0762 -0.1140
C5 -0.0145 -0.0910 0.0738
N6 -0.1342 -0.1704 0.0531
O7 -0.1995 -0.1518 -0.0524
O8 -0.1650 -0.2470 0.1419
H9 0.3368 0.1879 0.0842
H10 -0.0191 0.1778 -0.1296
H11 -0.1638 0.0813 -0.0950
H12 -0.0442 0.0219 -0.2024
H13 0.0436 -0.1277 0.1516

C=C(O)/C=C\[N+](=O)[O-]

Energy above the relaxed shape: 181.1 kJ/mol

Forces:
C1 26 16 -37
C2 -2 -59 192
O3 -157 -14 31
C4 145 106 -309
C5 -1237 -311 810
N6 -2362 -879 2534
O7 3450 1654 -4951
O8 19 -554 1910
H9 6 -2 -5
H10 -2 1 -1
H11 172 58 -187
H12 -34 -5 11
H13 -23 -9 1

Positions:
C1 0.1824 0.0496 -0.1453
C2 0.0603 0.0287 -0.0925
O3 -0.0490 0.0440 -0.1690
C4 0.0537 -0.0102 0.0478
C5 -0.0427 -0.0396 0.1366
N6 -0.1858 -0.0426 0.1174
O7 -0.2710 -0.0847 0.2443
O8 -0.2360 -0.0139 0.0085
H9 0.1926 0.0788 -0.2486
H10 0.2708 0.0374 -0.0850
H11 -0.1281 0.0258 -0.1155
H12 0.1523 -0.0170 0.0921
H13 -0.0192 -0.0662 0.2383

CC/C=C/Oc1ccccc1

Energy above the relaxed shape: 65.9 kJ/mol

Forces:
C1 -1078 1173 2007
C2 -113 926 -358
C3 -723 -713 1011
C4 803 477 -145
O5 916 -588 136
C6 72 -356 -460
C7 -1430 2213 1230
C8 -104 -1762 -1570
C9 4615 -774 1740
C10 1891 2562 3212
C11 -412 -2341 -2002
H12 144 -312 -55
H13 -327 -268 -901
H14 872 -257 -947
H15 28 -533 151
H16 308 -365 -299
H17 467 93 -781
H18 -404 -135 269
H19 -331 -287 -485
H20 -102 205 116
H21 -3104 1344 -439
H22 -1716 -1541 -2218
H23 -273 1239 792

Positions:
C1 0.3713 -0.1550 0.1744
C2 0.2819 -0.0297 0.1598
C3 0.2027 -0.0273 0.0306
C4 0.0692 -0.0367 0.0280
O5 -0.0009 -0.0475 -0.0892
C6 -0.1211 0.0130 -0.0963
C7 -0.1542 0.1212 -0.0221
C8 -0.2830 0.1803 -0.0396
C9 -0.3747 0.1245 -0.1370
C10 -0.3348 0.0126 -0.2134
C11 -0.2080 -0.0382 -0.1896
H12 0.3052 -0.2405 0.1821
H13 0.4295 -0.1449 0.2696
H14 0.4351 -0.1631 0.0914
H15 0.3426 0.0631 0.1579
H16 0.2128 -0.0151 0.2449
H17 0.2559 -0.0332 -0.0607
H18 0.0119 -0.0310 0.1185
H19 -0.0853 0.1651 0.0516
H20 -0.3110 0.2654 0.0194
H21 -0.4654 0.1658 -0.1453
H22 -0.4036 -0.0235 -0.2772
H23 -0.1754 -0.1301 -0.2475

COC(=O)/C=C/C=C/C=C\C(F)F

Energy above the relaxed shape: 101.9 kJ/mol

Forces:
C1 -2334 5089 5661
O2 330 -1191 -1082
C3 -709 -1204 64
O4 -42 -6 60
C5 38 -16 -54
C6 -1 -46 -21
C7 -19 -21 6
C8 5 15 -8
C9 3 -10 -5
C10 13 20 3
C11 -3 -34 26
F12 -4 0 -12
F13 -7 14 -1
H14 1977 -935 -133
H15 1048 -1964 -2318
H16 -295 273 -2182
H17 6 7 -5
H18 -10 -1 9
H19 9 1 -1
H20 -9 -1 7
H21 0 0 -4
H22 -3 -5 -1
H23 9 14 -10

Positions:
C1 0.1794 0.4912 0.1002
O2 0.0907 0.3928 0.1417
C3 0.1089 0.2897 0.0574
O4 0.1885 0.2907 -0.0333
C5 0.0189 0.1779 0.0914
C6 0.0209 0.0649 0.0191
C7 -0.0643 -0.0484 0.0457
C8 -0.0616 -0.1615 -0.0275
C9 -0.1487 -0.2737 0.0007
C10 -0.1552 -0.3897 -0.0666
C11 -0.0725 -0.4250 -0.1848
F12 -0.1532 -0.4497 -0.2916
F13 -0.0047 -0.5406 -0.1603
H14 0.2788 0.4789 0.1244
H15 0.1467 0.5803 0.1891
H16 0.1560 0.5433 0.0145
H17 -0.0477 0.1909 0.1756
H18 0.0904 0.0586 -0.0640
H19 -0.1337 -0.0406 0.1288
H20 0.0081 -0.1676 -0.1102
H21 -0.2153 -0.2610 0.0852
H22 -0.2250 -0.4666 -0.0362
H23 0.0000 -0.3498 -0.2145

C#CCOC(=O)/C=C\CC(C)=O

Energy above the relaxed shape: 379.7 kJ/mol

Forces:
C1 -1154 -2319 -650
C2 445 -1371 -646
C3 693 -1477 3142
O4 1216 3920 -3545
C5 -1703 -47 -3818
O6 475 -4979 4515
C7 1395 10176 -993
C8 -1039 -9408 587
C9 392 8523 -3304
C10 918 -5272 2230
C11 93 1043 -475
O12 -927 1964 -3671
H13 769 2100 524
H14 209 23 352
H15 -1537 1969 -375
H16 -423 -3877 1997
H17 46 379 1060
H18 1825 -1585 695
H19 -1583 -52 1769
H20 -957 161 1673
H21 698 -34 -98
H22 151 163 -969

Positions:
C1 -0.1655 -0.4564 -0.3108
C2 -0.1480 -0.3400 -0.2854
C3 -0.1009 -0.2113 -0.2528
O4 -0.0716 -0.2289 -0.0901
C5 -0.0229 -0.0931 -0.0546
O6 -0.0258 0.0096 -0.1391
C7 0.0106 -0.1147 0.0842
C8 0.0419 0.0105 0.1530
C9 0.0635 0.1340 0.1060
C10 0.1001 0.2476 0.2215
C11 0.1069 0.3861 0.1784
O12 0.1250 0.2038 0.3386
H13 -0.2001 -0.5616 -0.3359
H14 -0.0170 -0.1743 -0.3098
H15 -0.1803 -0.1476 -0.2435
H16 -0.0022 -0.2029 0.1249
H17 0.0657 -0.0109 0.2543
H18 -0.0320 0.1898 0.0559
H19 0.1437 0.1400 0.0175
H20 0.1715 0.3937 0.0827
H21 0.0027 0.4179 0.1555
H22 0.1405 0.4407 0.2688

C=CC/C=C\[C@@H]1C[C@@H]1OC(C)=O

Energy above the relaxed shape: 579.5 kJ/mol

Forces:
C1 -3257 -4308 1647
C2 1502 613 -2264
C3 7554 1212 6527
C4 -8388 -8472 -7504
C5 6279 4379 6250
C6 1956 2317 90
C7 -2637 -6996 -2153
C8 -3048 1891 -10834
O9 645 -1278 144
C10 4510 -3476 1744
C11 -7922 -1081 -7367
O12 1319 127 244
H13 -965 2079 720
H14 3321 433 -1846
H15 -1260 1294 969
H16 -503 1758 500
H17 -624 377 -1132
H18 377 1450 563
H19 -3153 -1226 -3601
H20 -1553 235 -722
H21 -966 2831 -915
H22 2314 979 2806
H23 2644 -375 10260
H24 11 4675 2387
H25 57 -24 3597
H26 1786 586 -111

Positions:
C1 0.3401 0.2426 -0.1229
C2 0.2831 0.1188 -0.1014
C3 0.1462 0.1009 -0.0388
C4 0.0467 0.0505 -0.1056
C5 -0.0149 -0.0830 -0.1067
C6 0.0167 -0.1784 0.0083
C7 -0.0720 -0.2864 0.0306
C8 -0.0892 -0.1771 0.1220
O9 -0.2029 -0.0939 0.0915
C10 -0.1900 0.0333 0.1301
C11 -0.3019 0.1034 0.1178
O12 -0.0917 0.0774 0.1830
H13 0.2927 0.3244 -0.0840
H14 0.4219 0.2499 -0.1785
H15 0.3396 0.0294 -0.1493
H16 0.1241 0.1939 0.0038
H17 0.1699 0.0421 0.0576
H18 0.0202 0.0757 -0.2099
H19 -0.0752 -0.1132 -0.1768
H20 0.1246 -0.1874 0.0448
H21 -0.0312 -0.3940 0.0722
H22 -0.1583 -0.3128 -0.0607
H23 -0.0679 -0.1806 0.2092
H24 -0.3041 0.1847 0.1705
H25 -0.3081 0.1233 -0.0126
H26 -0.4019 0.0468 0.1319

OB(O)[C@@H]1C[C@@H]1[C@H]1CO1

Energy above the relaxed shape: 25.7 kJ/mol

Forces:
O1 -8 -10 7
B2 -82 -77 151
O3 23 -14 38
C4 581 -13 777
C5 -259 337 856
C6 -1899 -3083 -5108
C7 441 972 592
C8 -58 -120 24
O9 -21 -52 -14
H10 9 11 -28
H11 22 20 -17
H12 8 63 -155
H13 -10 -86 193
H14 24 79 -146
H15 1164 1815 2892
H16 84 186 -70
H17 -18 -6 23
H18 -1 -21 -14

Positions:
O1 -0.2160 -0.0031 -0.0957
B2 -0.1129 0.0713 -0.1424
O3 -0.1229 0.1095 -0.2731
C4 0.0111 0.1158 -0.0557
C5 0.1473 0.0515 -0.0712
C6 0.0726 0.0369 0.0630
C7 0.0112 -0.1008 0.0829
C8 0.0070 -0.1590 0.2167
O9 -0.1110 -0.1013 0.1597
H10 -0.2077 -0.0272 -0.0030
H11 -0.0466 0.1593 -0.3019
H12 0.0161 0.2225 -0.0369
H13 0.1555 -0.0341 -0.1368
H14 0.2348 0.1145 -0.0683
H15 0.1041 0.0862 0.1434
H16 0.0076 -0.1687 -0.0016
H17 0.0037 -0.2664 0.2288
H18 0.0488 -0.1029 0.2993

COS(=O)(=O)OCOc1ccccc1

Energy above the relaxed shape: 1075.8 kJ/mol

Forces:
C1 10863 -11314 -4008
O2 900 -3978 -877
S3 728 9330 4901
O4 409 -493 -1362
O5 -1903 -2852 -4549
O6 5379 2814 5033
C7 -16273 -849 10858
O8 4380 2801 -2829
C9 -2684 -7685 -1106
C10 -4176 2879 5082
C11 6382 -1787 -5774
C12 -177 7874 951
C13 4700 5143 -2372
C14 -2720 1123 3613
H15 -1092 2929 867
H16 -15418 1916 -908
H17 4476 4823 6445
H18 511 927 -213
H19 10619 -3986 -15729
H20 748 180 -644
H21 -1053 -4739 231
H22 -3357 -1809 2929
H23 -374 -3621 -890
H24 -871 372 353

Positions:
C1 0.2226 -0.0170 0.1269
O2 0.2800 -0.0005 0.0034
S3 0.2785 0.1227 -0.0691
O4 0.3330 0.1145 -0.1963
O5 0.3258 0.2240 0.0388
O6 0.1115 0.1544 -0.0840
C7 0.0649 0.1104 -0.1896
O8 0.0033 -0.0355 -0.1550
C9 -0.0812 -0.0317 -0.0586
C10 -0.1292 -0.1778 -0.0535
C11 -0.2435 -0.1936 0.0433
C12 -0.3018 -0.1055 0.1150
C13 -0.2706 0.0278 0.1015
C14 -0.1512 0.0630 0.0009
H15 0.2484 -0.1367 0.1336
H16 0.1383 -0.0028 0.1279
H17 0.2513 0.0319 0.1993
H18 -0.0351 0.1496 -0.2112
H19 0.1064 0.0914 -0.2582
H20 -0.0950 -0.2705 -0.0937
H21 -0.2761 -0.2825 0.0697
H22 -0.3743 -0.1092 0.1813
H23 -0.2919 0.1381 0.1542
H24 -0.1038 0.1604 -0.0063